Distorted molecules: computed positions (Å), displacements from the relaxed shape (Å), forces (eV/Å, ±0.009) and work on the way back, half of force times distance (eV); atoms in the order of the SMILES, hydrogens last

# C=C(C)N(Cl)C(=O)O

atom x y z dx dy dz Fx Fy Fz work
C1 1.05 1.77 0.10 0.04 -0.05 0.01 1.26 2.48 -1.24 0.04
C2 0.60 0.57 -0.11 0.06 -0.01 -0.05 -1.33 1.08 2.08 0.10
C3 1.36 -0.46 -0.63 -0.03 0.05 0.01 4.53 -3.53 -4.88 0.18
N4 -0.66 0.27 0.40 0.13 0.03 0.06 -2.59 -0.96 0.58 0.17
Cl5 -1.75 1.44 0.93 -0.02 -0.05 -0.08 0.46 1.74 0.34 0.06
C6 -1.35 -0.88 0.27 0.01 0.13 0.03 2.98 -6.31 -4.10 0.46
O7 -0.87 -1.97 -0.30 -0.04 0.01 -0.09 -1.29 4.20 2.52 0.07
O8 -2.60 -0.90 0.63 0.02 0.11 -0.09 -2.05 -2.10 1.02 0.18
H9 0.40 2.57 0.39 -0.04 -0.06 -0.11 -0.16 0.26 0.50 0.03
H10 1.99 2.07 -0.37 -0.03 0.05 -0.14 -0.26 -0.29 0.50 0.04
H11 1.62 -1.38 -0.10 0.09 -0.05 -0.16 -0.77 0.54 0.48 0.09
H12 0.92 -0.90 -1.64 -0.03 0.03 -0.10 0.81 0.99 1.93 0.09
H13 2.45 -0.05 -0.91 0.09 0.03 -0.04 -2.50 -0.61 0.43 0.13
H14 -2.87 -1.90 0.59 0.05 0.02 -0.01 0.91 2.52 -0.16 -0.05

Sum of the work: 1.59 eV. Energy above the relaxed shape: 1.56 eV

# N#C/C=C\C=[N+]=[N-]

atom x y z dx dy dz Fx Fy Fz work
N1 2.97 0.08 0.22 0.00 -0.03 -0.04 -6.45 -0.32 3.38 0.06
C2 1.86 0.05 0.79 -0.06 -0.02 0.04 5.69 0.80 -3.27 0.24
C3 0.55 0.17 1.35 -0.06 0.14 0.05 -1.52 -0.77 1.80 -0.04
C4 -0.62 0.09 0.55 -0.14 0.10 0.04 3.61 -0.55 1.80 0.24
C5 -0.43 -0.01 -0.86 0.01 0.01 0.06 -5.64 0.33 3.33 -0.07
N6 -1.55 -0.02 -1.52 0.01 0.05 0.07 -7.92 -0.68 -4.72 0.22
N7 -2.64 -0.09 -2.12 -0.10 0.02 0.05 7.09 0.50 3.87 0.25
H8 0.51 0.12 2.55 -0.01 0.08 0.17 -0.11 0.21 -3.04 0.25
H9 -1.57 -0.09 1.05 -0.11 -0.05 0.07 0.27 0.52 -0.51 0.05
H10 0.35 -0.03 -1.43 -0.11 -0.03 0.08 4.97 -0.05 -2.65 0.38

Sum of the work: 1.59 eV. Energy above the relaxed shape: 1.73 eV